A distorted molecule, computed positions (Å) and forces (kcal/mol/Å, ±0.2). Atoms in the order of the SMILES, hydrogens last

**CN(C)c1cccc(/C=C\C(N)=O)c1**

Energy above the relaxed shape: 83.5 kcal/mol

atom x y z Fx Fy Fz
C1 -1.510 -2.745 -1.266 -69.0 -42.2 27.6
N2 -0.812 -1.575 -1.283 46.2 92.0 60.1
C3 0.257 -1.439 -2.213 -25.3 29.1 -12.4
C4 -0.547 -0.887 -0.015 -54.4 -88.7 -17.0
C5 -1.356 -1.373 1.101 45.6 71.6 14.0
C6 -1.175 -0.740 2.346 0.3 -23.6 -0.3
C7 -0.167 0.185 2.583 4.3 -8.9 -115.4
C8 0.597 0.659 1.463 -51.6 -97.8 -19.1
C9 1.596 1.584 1.620 102.5 136.2 -33.6
C10 1.948 2.587 0.626 13.8 -41.3 86.9
C11 1.297 2.845 -0.697 -276.0 -26.8 461.1
N12 -0.099 3.122 -0.572 80.7 26.6 47.4
O13 1.803 2.908 -1.607 262.8 30.3 -466.2
C14 0.484 -0.003 0.155 -48.9 21.2 94.8
H15 -1.656 -3.046 -2.251 -0.6 -17.3 -42.1
H16 -1.109 -3.591 -0.712 10.7 -3.0 7.0
H17 -2.578 -2.637 -0.914 24.0 4.2 -1.3
H18 -0.064 -1.868 -3.121 -2.7 -13.8 -26.4
H19 1.180 -1.833 -1.920 34.9 -22.2 15.7
H20 0.416 -0.388 -2.412 1.5 6.6 -3.6
H21 -2.127 -2.083 1.067 -14.4 -19.0 -13.9
H22 -1.770 -1.078 3.195 0.8 2.0 -6.3
H23 -0.003 0.666 3.446 7.6 30.8 75.0
H24 2.253 1.650 2.549 -27.9 -6.2 -26.8
H25 2.813 3.289 0.850 -26.2 -26.0 -6.0
H26 -0.614 2.773 0.160 -20.9 -20.2 44.8
H27 -0.501 3.007 -1.397 -55.8 -8.5 -100.2
H28 1.050 0.343 -0.615 37.8 14.9 -43.8